Reaction enthalpies from bond strengths, calculated (gas phase, 298.15 K, bond dissociation enthalpies in kJ/mol, from a machine-learned potential, ±2 kJ/mol)

CCCOC(=O)OC + Br (hydrogen bromide) → CCCOC(=O)OCBr + [H][H] (hydrogen)
Broken: C-H in CCCOC(=O)OC 417.3, Br-H in Br (hydrogen bromide) 364.7
Formed: C-Br in CCCOC(=O)OCBr 286.2, H-H in [H][H] (hydrogen) 435.4
ΔH = 782.0 - 721.6 = 60.4 kJ/mol

CCCOC(=O)OCNC(C)=O + O (water) → CCCOC(=O)OCO + CC(N)=O (acetamide)
Broken: C-N in CCCOC(=O)OCNC(C)=O 415.3, O-H in O (water) 496.4
Formed: C-O in CCCOC(=O)OCO 424.2, N-H in CC(N)=O (acetamide) 466.9
ΔH = 911.7 - 891.1 = 20.6 kJ/mol

CCCOC(=O)OCO + ClCl (chlorine) → CCCl (chloroethane) + O=C(OCO)OCCl
Broken: C-C in CCCOC(=O)OCO 377.5, Cl-Cl in ClCl (chlorine) 242.0
Formed: C-Cl in CCCl (chloroethane) 354.2, C-Cl in O=C(OCO)OCCl 346.0
ΔH = 619.5 - 700.2 = -80.7 kJ/mol